Geometry (computed, isolated molecules, Å, at the energy minimum)

16
C6H7NO2
C -2.625 -1.012 0.286
O 0.377 0.900 0.065
H -3.676 -1.178 0.439
H 0.418 -1.785 -0.334
H 3.548 1.500 -0.380
C -0.632 -0.033 0.096
C 2.526 1.783 -0.154
H -2.360 1.208 0.566
C -1.948 0.238 0.355
H 2.471 2.236 0.834
C 1.658 0.565 -0.195
N -0.470 -1.367 -0.124
O 2.037 -0.556 -0.424
C -1.695 -1.976 -0.008
H -1.795 -3.037 -0.146
H 2.168 2.514 -0.875

Structure: CC(=O)Oc1ccc[nH]1

34
C13H17NO3
O -3.448 2.354 -0.392
C -1.732 0.128 1.316
C -0.362 -0.180 -0.741
H 4.468 -1.825 1.116
H 3.236 -3.985 0.674
C 2.889 -2.104 -0.339
H -1.149 0.704 -2.537
H 3.594 -2.341 -1.140
H -2.026 4.639 1.187
H -3.186 4.888 -0.145
H -3.745 4.736 1.539
C -3.016 4.398 0.806
C 0.730 -0.277 -2.883
C 1.774 -1.004 -2.317
C 1.755 -1.323 -0.963
H 1.899 -4.032 -0.483
O -1.063 -0.510 2.107
O -2.845 2.272 1.772
C 3.624 -1.269 0.708
H 2.606 -1.323 -2.931
H -3.852 0.573 1.148
H -3.173 0.570 2.806
C -3.002 0.843 1.772
H 1.692 -3.232 1.075
H 0.641 -1.146 0.877
C -3.135 2.916 0.632
C 0.679 -0.909 -0.173
C 2.399 -3.418 0.265
H 2.959 -1.014 1.533
H 0.748 -0.032 -3.935
C -0.336 0.136 -2.103
H -2.148 0.830 -0.520
H 3.998 -0.341 0.277
N -1.471 0.280 -0.009

Structure: CC(=O)OCC(=O)Nc1cccc(C(C)C)c1